Calculated bond dissociation enthalpy by substituent (isolated molecules, 298.15 K, machine-learned potential, ±2 kJ/mol):

substituent	molecule	product	bond dissociation enthalpy (kJ/mol)
dimethylamino	CN(C)C(C#N)C[N+](=O)[O-]	CN(C)[CH]C[N+](=O)[O-] + [C]#N	446.3
carboxy	N#CC(C[N+](=O)[O-])C(=O)O	[C]#N + O=C(O)[CH]C[N+](=O)[O-]	453.1
hydroxy	N#CC(O)C[N+](=O)[O-]	[C]#N + O=[N+]([O-])C[CH]O	453.9
acetoxy	CC(=O)OC(C#N)C[N+](=O)[O-]	CC(=O)O[CH]C[N+](=O)[O-] + [C]#N	463.5
bromo	N#CC(Br)C[N+](=O)[O-]	[C]#N + O=[N+]([O-])C[CH]Br	464.1
methyl	CC(C#N)C[N+](=O)[O-]	C[CH]C[N+](=O)[O-] + [C]#N	486.2
H	N#CCC[N+](=O)[O-]	[C]#N + [CH2]C[N+](=O)[O-]	494.3

substituent	molecule	product	bond dissociation enthalpy (kJ/mol)
methoxycarbonyl	COC(=O)Cc1cccc(-c2ccc(C)cc2)c1	COC(=O)Cc1cc[c]c(-c2ccc(C)cc2)c1 + [H]	471.7
H	Cc1ccc(-c2cccc(C)c2)cc1	Cc1ccc(-c2[c]ccc(C)c2)cc1 + [H]	471.9
bromo	Cc1ccc(-c2cccc(CBr)c2)cc1	Cc1ccc(-c2[c]ccc(CBr)c2)cc1 + [H]	472.1
fluoromethyl	Cc1ccc(-c2cccc(CCF)c2)cc1	Cc1ccc(-c2[c]ccc(CCF)c2)cc1 + [H]	472.1
trifluoromethyl	Cc1ccc(-c2cccc(CC(F)(F)F)c2)cc1	Cc1ccc(-c2[c]ccc(CC(F)(F)F)c2)cc1 + [H]	472.2
cyano	Cc1ccc(-c2cccc(CC#N)c2)cc1	Cc1ccc(-c2[c]ccc(CC#N)c2)cc1 + [H]	472.7

substituent	molecule	product	bond dissociation enthalpy (kJ/mol)
2-furyl	CC(=O)OCC(CO)c1ccco1	CC(=O)OC[C](CO)c1ccco1 + [H]	352.5
cyano	CC(=O)OCC(C#N)CO	CC(=O)OC[C](C#N)CO + [H]	386.1
isopropyl	CC(=O)OCC(CO)C(C)C	CC(=O)OC[C](CO)C(C)C + [H]	402.6
methyl	CC(=O)OCC(C)CO	C[C](CO)COC(C)=O + [H]	407.1
bromo	CC(=O)OCC(Br)CO	CC(=O)OC[C](Br)CO + [H]	408.0
H	CC(=O)OCCCO	CC(=O)OC[CH]CO + [H]	421.6